**Computed reaction enthalpies from bond strengths (isolated molecules, 298.15 K, bond dissociation enthalpies in kcal/mol, from a machine-learned potential, ±0.6 kcal/mol)**

C=Cc1ccnc(OC)c1 + hydrogen ([H][H]) → 2-methoxypyridine (COc1ccccn1) + ethylene (C=C)
Broken: C-C in C=Cc1ccnc(OC)c1 115.9, H-H in hydrogen ([H][H]) 104.1
Formed: C-H in 2-methoxypyridine (COc1ccccn1) 112.3, C-H in ethylene (C=C) 110.5
ΔH = 220.0 - 222.8 = -2.8 kcal/mol

CC(=O)Nc1cc(C(=O)O)ccn1 + methane (C) → CC(=O)Nc1cc(C(C)=O)ccn1 + water (O)
Broken: C-O in CC(=O)Nc1cc(C(=O)O)ccn1 110.1, C-H in methane (C) 104.7
Formed: C-C in CC(=O)Nc1cc(C(C)=O)ccn1 86.8, O-H in water (O) 118.6
ΔH = 214.8 - 205.4 = 9.4 kcal/mol

CC(=O)Nc1cc(C(C)(C)C)ccn1 + chlorine (ClCl) → hydrogen chloride (Cl) + CC(C)(C)c1ccnc(NC(=O)CCl)c1
Broken: H-C in CC(=O)Nc1cc(C(C)(C)C)ccn1 97.9, Cl-Cl in chlorine (ClCl) 57.8
Formed: H-Cl in hydrogen chloride (Cl) 103.0, C-Cl in CC(C)(C)c1ccnc(NC(=O)CCl)c1 79.0
ΔH = 155.7 - 182.0 = -26.3 kcal/mol

CC(=O)Nc1cc(C(C)=O)ccn1 + ammonia (N) → CC(=O)Nc1cc(C(N)=O)ccn1 + methane (C)
Broken: C-C in CC(=O)Nc1cc(C(C)=O)ccn1 86.8, N-H in ammonia (N) 107.2
Formed: C-N in CC(=O)Nc1cc(C(N)=O)ccn1 100.5, C-H in methane (C) 104.7
ΔH = 194.0 - 205.2 = -11.2 kcal/mol